Tautomeric equilibria (calculated, gas phase, 298.15 K, ±1.7 kJ/mol)

| tautomer A | tautomer B | ΔH (A to B) (kJ/mol) | ΔG (A to B) (kJ/mol) |
| --- | --- | --- | --- |
| NNC1C=NC=CC1=O | NNc1cnccc1O | -99.3 | -95.7 |
| NNc1c[nH]ccc1=O | NNc1cnccc1O | -6.9 | -4.6 |
| OC1=CC(Cl)CCN1Br | O=C1CC(Cl)CCN1Br | -77.3 | -77.2 |